Acidities (computed, isolated molecules, 298.15 K, ±2 kJ/mol)

COc1cnc(N)nc1

ion formed: atom; deprotonation enthalpy (kJ/mol)
COc1cnc([NH-])nc1: N; 1527

NC(=O)CNC(=O)CC(=O)O

NC(=O)CNC(=O)CC(=O)[O-]: O; 1356
NC(=O)C[N-]C(=O)CC(=O)O: N; 1376
NC(=O)CNC(=O)[CH-]C(=O)O: C; 1390
[NH-]C(=O)CNC(=O)CC(=O)O: N; 1414
NC(=O)[CH-]NC(=O)CC(=O)O: C; 1459

Nc1ncnc(Nc2cc[nH]c2)n1

Nc1ncnc(Nc2cc[n-]c2)n1: N; 1467
Nc1ncnc([N-]c2cc[nH]c2)n1: N; 1474
[NH-]c1ncnc(Nc2cc[nH]c2)n1: N; 1479

O=P(O)(O)CC=CCc1ccccc1

O=P([O-])(O)CC=CCc1ccccc1: O; 1369

CC(=O)c1cccc(NC(=O)CC(C)C)c1

CC(=O)c1cccc([N-]C(=O)CC(C)C)c1: N; 1428
[CH2-]C(=O)c1cccc(NC(=O)CC(C)C)c1: C; 1502
CC(=O)c1cccc(NC(=O)[CH-]C(C)C)c1: C; 1508

CSC1CC(C2CC2)OC1=O

CS[C-]1CC(C2CC2)OC1=O: C; 1494

CCCOC(=O)CS(C)(=O)=O

CCCOC(=O)[CH-]S(C)(=O)=O: C; 1432
[CH2-]S(=O)(=O)CC(=O)OCCC: C; 1513

Nc1ccc(C(=O)CC(=O)O)cc1

Nc1ccc(C(=O)[CH-]C(=O)O)cc1: C; 1386
[NH-]c1ccc(C(=O)CC(=O)O)cc1: N; 1409
Nc1ccc(C(=O)CC(=O)[O-])cc1: O; 1415